## Computed conformers (isolated molecules, atoms numbered as in the SMILES, hydrogens last, ±0.1 kcal/mol)

### N#CC/C=N\C(=O)CC#N

conformer: shape | ΔE (kcal/mol)
1: C2-C3-C4-N5 -149°; C4-N5-C6-O7 81°; N5-C6-C8-C9 58° | 0.00
2: C2-C3-C4-N5 -4°; C4-N5-C6-O7 -97°; N5-C6-C8-C9 -31° | 0.32
3: C2-C3-C4-N5 -145°; C4-N5-C6-O7 -54°; N5-C6-C8-C9 -174° | 1.82

### N#CC/C=N/C(=O)C[C@@H]1CO1

1: C2-C3-C4-N5 -2°; C4-N5-C6-O7 72°; N5-C6-C8-C9 102°; C6-C8-C9-C10 40° | 0.00
2: C2-C3-C4-N5 -124°; C4-N5-C6-O7 77°; N5-C6-C8-C9 43°; C6-C8-C9-C10 125° | 0.56
3: C2-C3-C4-N5 126°; C4-N5-C6-O7 -58°; N5-C6-C8-C9 -161°; C6-C8-C9-C10 148° | 0.74
4: C2-C3-C4-N5 -129°; C4-N5-C6-O7 50°; N5-C6-C8-C9 172°; C6-C8-C9-C10 -97° | 0.83
5: C2-C3-C4-N5 129°; C4-N5-C6-O7 -50°; N5-C6-C8-C9 -178°; C6-C8-C9-C10 -94° | 0.89

### N#CC/C=N/C(=O)CCC#N

1: C2-C3-C4-N5 2°; C4-N5-C6-O7 -60°; N5-C6-C8-C9 -29°; C6-C8-C9-C10 -56° | 0.00
2: C2-C3-C4-N5 130°; C4-N5-C6-O7 -50°; N5-C6-C8-C9 -178°; C6-C8-C9-C10 -179° | 0.25
3: C2-C3-C4-N5 0°; C4-N5-C6-O7 51°; N5-C6-C8-C9 163°; C6-C8-C9-C10 -68° | 0.41
4: C2-C3-C4-N5 -127°; C4-N5-C6-O7 55°; N5-C6-C8-C9 170°; C6-C8-C9-C10 -69° | 0.50
5: C2-C3-C4-N5 -1°; C4-N5-C6-O7 0°; N5-C6-C8-C9 -180°; C6-C8-C9-C10 -179° | 1.82